Calculated geometry (isolated molecules, Å, at the energy minimum)

CC[C@@H]1[C@H](/C(=N\O)OCCB(O)O)[C@@H](Br)C[C@@H]1C(N)=O, C11H20BBrN2O5

40
C11H20BBrN2O5
C 3.3540 0.3905 -0.5219
C 2.0250 0.7185 -1.1928
C 1.1094 1.5271 -0.2800
C 0.8273 0.9135 1.1113
C 0.6118 -0.5742 1.1105
N 1.0241 -1.4082 1.9885
O 1.7514 -0.7505 3.0083
O -0.0982 -1.0050 0.0601
C -0.3382 -2.4153 -0.0853
C -1.5235 -2.8660 0.7427
B -2.9100 -2.1441 0.4495
O -4.0130 -2.4808 1.1916
O -3.1308 -1.2085 -0.4967
C -0.4566 1.6247 1.5513
Br 0.0025 3.4145 2.2203
C -1.2956 1.7376 0.2904
C -0.2923 1.9449 -0.8523
C -0.7014 1.2145 -2.1229
N -0.2574 1.7877 -3.2678
O -1.3687 0.1925 -2.1576
H 3.8537 1.2991 -0.1831
H 3.2175 -0.2558 0.3451
H 4.0209 -0.1204 -1.2146
H 2.2150 1.2994 -2.0973
H 1.5269 -0.1976 -1.5102
H 1.6293 2.4627 -0.0620
H 1.6383 1.1176 1.8034
H 2.0066 -1.4864 3.5676
H -0.5352 -2.5319 -1.1498
H 0.5717 -2.9528 0.1764
H -1.6600 -3.9390 0.5663
H -1.2722 -2.7744 1.8026
H -3.8244 -3.1510 1.8468
H -2.3794 -0.8832 -1.0130
H -0.9605 1.1480 2.3857
H -2.0375 2.5296 0.3538
H -1.8203 0.7956 0.1449
H -0.2382 3.0058 -1.1029
H -0.5037 1.3607 -4.1419
H 0.2317 2.6608 -3.2652

Rotational constants (GHz): 0.305, 0.202, 0.190

CC[C@@H]1[C@@H](C)[C@@H]1C(=O)CC[C@@H]1C[C@H]([Si](C)(C)C)CC[C@H]2CC[C@@H]21, C21H38OSi

61
C21H38OSi
C 4.4396 -0.2109 -3.5490
C 4.5108 0.3467 -2.1340
C 3.5554 1.4904 -1.9221
C 2.9434 1.7838 -0.6036
C 2.7485 3.2000 -0.1370
C 2.0552 1.2464 -1.7074
C 1.5362 -0.1388 -1.6151
O 2.0647 -0.9865 -0.9203
C 0.3302 -0.4660 -2.4776
C -0.5806 -1.5498 -1.9088
C -1.5971 -1.0096 -0.9012
C -0.8904 -0.3034 0.2647
C -1.7678 0.0849 1.4752
Si -1.1586 1.7232 2.1805
C -1.2617 3.0472 0.8573
C 0.6201 1.5246 2.7286
C -2.2141 2.2595 3.6300
C -1.7805 -1.0070 2.5631
C -2.5569 -2.2785 2.2182
C -2.1608 -2.8854 0.8916
C -2.9718 -4.0666 0.3139
C -2.8065 -3.4335 -1.0859
C -2.5439 -2.0861 -0.3721
H 4.6499 0.5621 -4.2892
H 5.1578 -1.0171 -3.6909
H 3.4455 -0.6094 -3.7561
H 5.5214 0.7076 -1.9288
H 4.2984 -0.4413 -1.4137
H 3.7416 2.3561 -2.5494
H 3.1481 1.0432 0.1612
H 2.5207 3.8529 -0.9804
H 3.6514 3.5770 0.3437
H 1.9288 3.2730 0.5775
H 1.3996 1.9585 -2.1907
H 0.7450 -0.7877 -3.4387
H -0.2340 0.4471 -2.6814
H 0.0405 -2.3197 -1.4447
H -1.1190 -2.0215 -2.7320
H -2.2014 -0.2594 -1.4273
H -0.3952 0.5859 -0.1394
H -0.0796 -0.9444 0.6217
H -2.7988 0.2607 1.1378
H -0.6054 2.8379 0.0113
H -2.2804 3.1381 0.4753
H -0.9739 4.0188 1.2635
H 1.2421 1.1537 1.9114
H 0.7010 0.8157 3.5542
H 1.0396 2.4746 3.0651
H -1.8993 3.2402 3.9908
H -2.1431 1.5628 4.4658
H -3.2651 2.3334 3.3449
H -0.7415 -1.2733 2.7834
H -2.1946 -0.6028 3.4910
H -2.4280 -3.0073 3.0240
H -3.6262 -2.0443 2.1753
H -1.0939 -3.1300 0.8727
H -2.5916 -5.0742 0.4682
H -4.0081 -4.0180 0.6512
H -1.9082 -3.8113 -1.5716
H -3.6411 -3.4914 -1.7822
H -3.5167 -1.6310 -0.1628

Rotational constants (GHz): 0.282, 0.170, 0.119

CC[C@@H]1[C@@H](C)[C@H]1C(=O)CC[C@H]1C[C@H]([Si](C)(C)C)CC[C@H]2CC[C@H]21, C21H38OSi

61
C21H38OSi
C -5.7450 0.3597 -3.1297
C -5.0575 -0.8172 -2.4498
C -3.8674 -0.3786 -1.6396
C -2.5458 -0.1712 -2.2934
C -1.6450 0.9767 -1.9240
C -2.7648 -1.3595 -1.3446
C -2.0845 -1.3353 -0.0289
O -2.2557 -0.4379 0.7752
C -1.1360 -2.4810 0.2636
C -0.0064 -2.0809 1.2033
C 0.9004 -0.9610 0.6752
C 1.9555 -0.6339 1.7362
C 2.4999 0.8049 1.7114
Si 1.3765 2.0698 2.5541
C 0.9622 1.4776 4.2809
C 2.3223 3.6828 2.6701
C -0.2149 2.3790 1.6201
C 2.9387 1.2827 0.3155
C 3.6029 0.1977 -0.5347
C 2.5997 -0.5419 -1.4071
C 3.1325 -1.8881 -1.9531
C 2.3701 -2.6134 -0.8215
C 1.4875 -1.3516 -0.6787
H -5.0547 0.8739 -3.7986
H -6.6056 0.0361 -3.7132
H -6.0914 1.0826 -2.3913
H -4.7279 -1.5389 -3.2020
H -5.7656 -1.3408 -1.8039
H -4.0716 0.2907 -0.8108
H -2.4959 -0.4770 -3.3324
H -1.8909 1.8492 -2.5297
H -0.5959 0.7307 -2.0984
H -1.7617 1.2464 -0.8770
H -2.8106 -2.3274 -1.8271
H -1.7392 -3.2736 0.7187
H -0.7612 -2.8889 -0.6759
H 0.6055 -2.9614 1.4199
H -0.4419 -1.7529 2.1479
H 0.2773 -0.0747 0.5257
H 2.7809 -1.3459 1.6430
H 1.5254 -0.8263 2.7231
H 3.3998 0.8005 2.3428
H 0.3236 0.5934 4.2578
H 0.4285 2.2529 4.8334
H 1.8628 1.2275 4.8446
H 1.7415 4.4319 3.2107
H 2.5430 4.0875 1.6813
H 3.2695 3.5519 3.1965
H -0.8819 1.5156 1.6373
H -0.0284 2.6413 0.5768
H -0.7460 3.2174 2.0768
H 3.6182 2.1279 0.4409
H 2.0791 1.6703 -0.2438
H 4.3488 0.6424 -1.1981
H 4.1466 -0.5013 0.1074
H 2.2205 0.1571 -2.1565
H 4.2149 -2.0059 -1.9883
H 2.7165 -2.1256 -2.9311
H 1.8736 -3.5521 -1.0636
H 3.0038 -2.7695 0.0512
H 0.6654 -1.4443 -1.3947

Rotational constants (GHz): 0.306, 0.147, 0.123